## Electron affinities of radicals (computed, gas phase, 298.15 K, from a machine-learned potential, ±0.019 eV)

| radical | anion | electron affinity (eV) |
| --- | --- | --- |
| [C]#CCCN=O | [C-]#CCCN=O | 3.177 |
| [C]#CCC(C)N=O | [C-]#CCC(C)N=O | 3.259 |